Conformers (computed, isolated molecules, atoms numbered as in the SMILES, hydrogens last, machine-learned potential, ±0.1 kcal/mol)

C=CO[C@H](O)/C=C\O:

| conformer | shape | ΔE (kcal/mol) |
| --- | --- | --- |
| 1 | C1-C2-O3-C4 10°; C2-O3-C4-O5 -71°; O3-C4-O5-H13 -78°; O3-C4-C6-C7 1°; C6-C7-O8-H16 -1° | 0.00 |
| 2 | C1-C2-O3-C4 -169°; C2-O3-C4-O5 -63°; O3-C4-O5-H13 -77°; O3-C4-C6-C7 2°; C6-C7-O8-H16 -1° | 0.03 |
| 3 | C1-C2-O3-C4 9°; C2-O3-C4-O5 -72°; O3-C4-O5-H13 -60°; O3-C4-C6-C7 160°; C6-C7-O8-H16 -8°; hydrogen bond O8-H···O5 1.96 Å | 0.59 |
| 4 | C1-C2-O3-C4 174°; C2-O3-C4-O5 -67°; O3-C4-O5-H13 -61°; O3-C4-C6-C7 160°; C6-C7-O8-H16 -8°; hydrogen bond O8-H···O5 1.97 Å | 0.89 |
| 5 | C1-C2-O3-C4 -4°; C2-O3-C4-O5 -159°; O3-C4-O5-H13 -60°; O3-C4-C6-C7 155°; C6-C7-O8-H16 -8°; hydrogen bond O8-H···O5 1.97 Å | 2.21 |

C=CO[C@H](O)/C=C/P(C)C:

| conformer | shape | ΔE (kcal/mol) |
| --- | --- | --- |
| 1 | C1-C2-O3-C4 8°; C2-O3-C4-O5 -71°; O3-C4-O5-H15 -64°; O3-C4-C6-C7 139°; C6-C7-P8-C9 127° | 0.00 |
| 2 | C1-C2-O3-C4 10°; C2-O3-C4-O5 -72°; O3-C4-O5-H15 -69°; O3-C4-C6-C7 -2°; C6-C7-P8-C9 130° | 0.05 |
| 3 | C1-C2-O3-C4 -179°; C2-O3-C4-O5 -65°; O3-C4-O5-H15 -68°; O3-C4-C6-C7 0°; C6-C7-P8-C9 132° | 0.42 |
| 4 | C1-C2-O3-C4 9°; C2-O3-C4-O5 -72°; O3-C4-O5-H15 -65°; O3-C4-C6-C7 -129°; C6-C7-P8-C9 128° | 0.68 |

C=CO[C@H](O)/C=C\P(C)C:

| conformer | shape | ΔE (kcal/mol) |
| --- | --- | --- |
| 1 | C1-C2-O3-C4 8°; C2-O3-C4-O5 -71°; O3-C4-O5-H15 -66°; O3-C4-C6-C7 71°; C6-C7-P8-C9 -101° | 0.00 |
| 2 | C1-C2-O3-C4 8°; C2-O3-C4-O5 -72°; O3-C4-O5-H15 -68°; O3-C4-C6-C7 -154°; C6-C7-P8-C9 -92° | 0.24 |
| 3 | C1-C2-O3-C4 8°; C2-O3-C4-O5 -74°; O3-C4-O5-H15 -64°; O3-C4-C6-C7 -127°; C6-C7-P8-C9 -130° | 0.40 |
| 4 | C1-C2-O3-C4 176°; C2-O3-C4-O5 -66°; O3-C4-O5-H15 -66°; O3-C4-C6-C7 -152°; C6-C7-P8-C9 -94° | 0.58 |
| 5 | C1-C2-O3-C4 -4°; C2-O3-C4-O5 -160°; O3-C4-O5-H15 54°; O3-C4-C6-C7 -137°; C6-C7-P8-C9 -82° | 0.99 |

C=CO[C@H](O)/C=C/SC:

| conformer | shape | ΔE (kcal/mol) |
| --- | --- | --- |
| 1 | C1-C2-O3-C4 9°; C2-O3-C4-O5 -71°; O3-C4-O5-H14 -71°; O3-C4-C6-C7 -1°; C6-C7-S8-C9 179° | 0.00 |
| 2 | C1-C2-O3-C4 -179°; C2-O3-C4-O5 -65°; O3-C4-O5-H14 -71°; O3-C4-C6-C7 -1°; C6-C7-S8-C9 173° | 0.22 |
| 3 | C1-C2-O3-C4 9°; C2-O3-C4-O5 -71°; O3-C4-O5-H14 -63°; O3-C4-C6-C7 144°; C6-C7-S8-C9 172° | 0.26 |
| 4 | C1-C2-O3-C4 176°; C2-O3-C4-O5 -66°; O3-C4-O5-H14 -62°; O3-C4-C6-C7 143°; C6-C7-S8-C9 -177° | 0.60 |
| 5 | C1-C2-O3-C4 8°; C2-O3-C4-O5 -72°; O3-C4-O5-H14 -69°; O3-C4-C6-C7 -130°; C6-C7-S8-C9 -178° | 1.08 |